Calculated conformers (gas phase, atoms numbered as in the SMILES, hydrogens last, machine-learned potential, ±0.4 kJ/mol)

NS(=O)(=O)[C@H]1O[C@@H]2C[C@H]3CCNC[C@]321

conformer: shape | relative energy (kJ/mol)
1: H15-N1-S2-O3 53°; N1-S2-C5-O6 56° | 0.00
2: H15-N1-S2-O3 53°; N1-S2-C5-O6 55° | 0.72
3: H15-N1-S2-O3 -44°; N1-S2-C5-O6 58° | 1.18
4: H15-N1-S2-O3 -122°; N1-S2-C5-O6 61° | 1.99
5: H15-N1-S2-O3 12°; N1-S2-C5-O6 60° | 2.70

NS(=O)(=O)[C@H]1O[C@H]2CCCCC[C@@H]2CS1

1: H16-N1-S2-O3 -50°; N1-S2-C5-O6 -51°; S2 on C5 equatorial; C8 on C7 equatorial; C12 on C13 equatorial | 0.00
2: H16-N1-S2-O3 -174°; N1-S2-C5-O6 45° | 5.87
3: H16-N1-S2-O3 1°; N1-S2-C5-O6 -67° | 7.83
4: H16-N1-S2-O3 -13°; N1-S2-C5-O6 166° | 8.49
5: H16-N1-S2-O3 -2°; N1-S2-C5-O6 -56°; S2 on C5 equatorial; C8 on C7 equatorial; C12 on C13 equatorial | 10.96

NS(=O)(=O)[C@H]1O[C@@H]2CCCCC[C@H]2CS1

1: H16-N1-S2-O3 -17°; N1-S2-C5-O6 166°; S2 on C5 axial; C8 on C7 equatorial; C12 on C13 equatorial | 0.00
2: H16-N1-S2-O3 -43°; N1-S2-C5-O6 47°; S2 on C5 axial; C8 on C7 equatorial; C12 on C13 equatorial | 3.27
3: H16-N1-S2-O3 8°; N1-S2-C5-O6 52°; S2 on C5 axial; C8 on C7 equatorial; C12 on C13 equatorial | 3.46
4: H16-N1-S2-O3 13°; N1-S2-C5-O6 -90°; S2 on C5 axial; C8 on C7 equatorial; C12 on C13 equatorial | 8.26
5: H16-N1-S2-O3 116°; N1-S2-C5-O6 166°; S2 on C5 axial; C8 on C7 equatorial; C12 on C13 equatorial | 11.38

NS(=O)(=O)[C@H]1O[C@@H]2CCCCC[C@@H]2CS1

1: H16-N1-S2-O3 -17°; N1-S2-C5-O6 167°; S2 on C5 axial; C8 on C7 equatorial; C12 on C13 axial | 0.00
2: H16-N1-S2-O3 174°; N1-S2-C5-O6 171°; S2 on C5 axial; C8 on C7 equatorial; C12 on C13 axial | 0.43
3: H16-N1-S2-O3 7°; N1-S2-C5-O6 53°; S2 on C5 axial; C8 on C7 equatorial; C12 on C13 axial | 2.78
4: H16-N1-S2-O3 55°; N1-S2-C5-O6 46°; S2 on C5 axial; C8 on C7 equatorial; C12 on C13 axial | 3.54
5: H16-N1-S2-O3 -122°; N1-S2-C5-O6 52°; S2 on C5 axial; C8 on C7 equatorial; C12 on C13 axial | 5.20

NS(=O)(=O)[C@H]1OC[C@@H](Nc2ccc3ccccc3c2)O1

1: H21-N1-S2-O3 -19°; N1-S2-C5-O6 -176°; C7-C8-N9-C10 -177°; C8-N9-C10-C11 -176°; hydrogen bond N9-H···O3 2.18 Å | 0.00
2: H21-N1-S2-O3 -54°; N1-S2-C5-O6 -165°; C7-C8-N9-C10 170°; C8-N9-C10-C11 53°; hydrogen bond N9-H···O3 2.10 Å | 0.29
3: H21-N1-S2-O3 147°; N1-S2-C5-O6 61°; C7-C8-N9-C10 -173°; C8-N9-C10-C11 -178°; hydrogen bond N9-H···O4 2.20 Å | 2.39
4: H21-N1-S2-O3 -173°; N1-S2-C5-O6 56°; C7-C8-N9-C10 -177°; C8-N9-C10-C11 56°; hydrogen bond N9-H···O3 2.14 Å | 6.02
5: H21-N1-S2-O3 -148°; N1-S2-C5-O6 179°; C7-C8-N9-C10 -75°; C8-N9-C10-C11 169°; hydrogen bond N9-H···O4 2.13 Å | 18.18

NS(=O)(=O)[C@H]1OCC[C@H]1F

1: H11-N1-S2-O3 -178°; N1-S2-C5-O6 -52° | 0.00
2: H11-N1-S2-O3 -116°; N1-S2-C5-O6 -56° | 3.56
3: H11-N1-S2-O3 6°; N1-S2-C5-O6 65° | 6.92
4: H11-N1-S2-O3 111°; N1-S2-C5-O6 174° | 7.56
5: H11-N1-S2-O3 -174°; N1-S2-C5-O6 52° | 8.05

18
NS(=O)(=O)[C@H]1OCC[C@H]1F conformer 1, 0.00 kJ/mol
N 1.9973 0.4917 -1.4336
S 1.3737 -0.9903 -1.2132
O 0.6856 -1.3648 -2.4033
O 2.4075 -1.7904 -0.6524
C 0.0960 -0.8473 0.0472
O 0.6024 -0.1905 1.1877
C -0.3673 0.7614 1.6592
C -1.6684 0.3921 0.9601
C -1.1569 -0.0980 -0.3772
F -0.8214 1.0184 -1.1454
H 2.5228 0.8079 -0.6314
H 1.3121 1.1573 -1.7612
H -0.1564 -1.8887 0.2728
H -0.4156 0.6790 2.7415
H -0.0435 1.7669 1.3873
H -2.3585 1.2239 0.8486
H -2.1686 -0.4259 1.4775
H -1.8406 -0.7027 -0.9639

18
NS(=O)(=O)[C@H]1OCC[C@H]1F conformer 2, 3.56 kJ/mol
N 0.6707 -0.5919 -2.0687
S 1.3905 -1.1985 -0.7361
O 0.9924 -2.5494 -0.5016
O 2.7657 -0.8336 -0.8222
C 0.6633 -0.2502 0.6085
O 0.8325 1.1302 0.4189
C -0.4604 1.7391 0.3254
C -1.3403 0.8623 1.2006
C -0.8309 -0.5160 0.8318
F -1.4544 -0.9099 -0.3484
H 1.3509 -0.3642 -2.7778
H -0.1079 -1.1485 -2.3868
H 1.2466 -0.5785 1.4726
H -0.8008 1.7325 -0.7116
H -0.3603 2.7624 0.6736
H -1.1421 1.0591 2.2536
H -2.4056 0.9537 1.0057
H -1.0096 -1.2986 1.5625

18
NS(=O)(=O)[C@H]1OCC[C@H]1F conformer 3, 6.92 kJ/mol
N -0.3119 -0.6016 2.7351
S -1.1172 -0.3432 1.3297
O -1.3666 -1.6050 0.7153
O -2.1468 0.6059 1.6083
C 0.1533 0.5140 0.3754
O 1.2309 -0.3539 0.1405
C 1.1813 -0.7489 -1.2372
C 0.7172 0.5134 -1.9417
C -0.3578 1.0114 -0.9916
F -1.5628 0.4192 -1.3230
H -0.0637 -1.5712 2.8602
H -0.8101 -0.2051 3.5178
H 0.4811 1.3331 1.0139
H 0.4681 -1.5648 -1.3646
H 2.1788 -1.0776 -1.5109
H 1.5328 1.2336 -1.9918
H 0.3082 0.3540 -2.9357
H -0.5148 2.0865 -0.9997

18
NS(=O)(=O)[C@H]1OCC[C@H]1F conformer 4, 7.56 kJ/mol
N 0.9194 -2.4308 0.3642
S -0.2294 -1.3864 0.8793
O 0.2931 -0.4805 1.8558
O -1.3872 -2.1728 1.1513
C -0.5523 -0.4239 -0.6218
O -1.6205 0.4399 -0.3998
C -1.1285 1.6839 0.1467
C 0.3602 1.7583 -0.2004
C 0.6062 0.4968 -1.0163
F 1.8515 -0.0499 -0.7625
H 0.7263 -3.3680 0.6856
H 1.8593 -2.1118 0.5472
H -0.8303 -1.1517 -1.3809
H -1.2908 1.6881 1.2221
H -1.7188 2.4701 -0.3148
H 0.9744 1.7076 0.6941
H 0.6136 2.6530 -0.7614
H 0.5536 0.6779 -2.0885